Computed vibrations of OB(O)c1cccnc1C(F)F, C6H6BF2NO2 (gas phase, harmonic)

Vibrational wavenumbers, cm⁻¹: 49, 91, 108, 146, 183, 225, 301, 319, 387, 401, 465, 544, 567, 569, 586, 643, 666, 680, 730, 808, 826, 891, 984, 1016, 1026, 1046, 1066, 1082, 1113, 1132, 1161, 1227, 1264, 1304, 1378, 1381, 1399, 1437, 1479, 1493, 1611, 1633, 3154, 3184, 3199, 3214, 3850, 3855
Zero-point energy: 79.9 kcal/mol
Entropy at 298.15 K (vibrations below 60 cm^-1 counted as 60): 420.7 J/(mol K)
Rotational constants (GHz): 1.164, 0.943, 0.585